Conformers, computed (isolated molecules, atoms numbered as in the SMILES, hydrogens last, ±0.1 kcal/mol)

C[C@H](/C=C\Cl)Oc1nncs1

conformer: shape | ΔE (kcal/mol)
1: C1-C2-C3-C4 92°; C1-C2-O6-C7 -79°; C2-O6-C7-N8 0° | 0.00
2: C1-C2-C3-C4 110°; C1-C2-O6-C7 -163°; C2-O6-C7-N8 5° | 0.14
3: C1-C2-C3-C4 117°; C1-C2-O6-C7 64°; C2-O6-C7-N8 3° | 1.43
4: C1-C2-C3-C4 -71°; C1-C2-O6-C7 -170°; C2-O6-C7-N8 6° | 1.48
5: C1-C2-C3-C4 106°; C1-C2-O6-C7 -166°; C2-O6-C7-N8 -172° | 2.51

CC(=O)Oc1cc(Cl)nc(Br)c1

1: C1-C2-O4-C5 -177°; C2-O4-C5-C6 -133° | 0.00
2: C1-C2-O4-C5 1°; C2-O4-C5-C6 -92° | 4.89

CCc1c(C=O)ncnc1COc1cccc(O)c1

1: C1-C2-C3-C4 -81°; C3-C4-C5-O6 3°; N9-C10-C11-O12 128°; C10-C11-O12-C13 -74°; C11-O12-C13-C14 1° | 0.00
2: C1-C2-C3-C4 80°; C3-C4-C5-O6 -3°; N9-C10-C11-O12 -118°; C10-C11-O12-C13 -176°; C11-O12-C13-C14 178° | 0.76
3: C1-C2-C3-C4 -84°; C3-C4-C5-O6 10°; N9-C10-C11-O12 -119°; C10-C11-O12-C13 76°; C11-O12-C13-C14 179° | 0.87
4: C1-C2-C3-C4 -80°; C3-C4-C5-O6 4°; N9-C10-C11-O12 119°; C10-C11-O12-C13 174°; C11-O12-C13-C14 4° | 0.89
5: C1-C2-C3-C4 -84°; C3-C4-C5-O6 10°; N9-C10-C11-O12 -120°; C10-C11-O12-C13 75°; C11-O12-C13-C14 0° | 0.94

O=S(=O)(Nc1cccnc1)C1(CO)CC1

1: O1-S2-N4-C5 -46°; S2-N4-C5-C6 67°; O1-S2-C11-C12 -172°; S2-C11-C12-O13 -63°; C11-C12-O13-H23 169°; hydrogen bond N4-H···O13 2.27 Å | 0.00
2: O1-S2-N4-C5 -51°; S2-N4-C5-C6 57°; O1-S2-C11-C12 -178°; S2-C11-C12-O13 -67°; C11-C12-O13-H23 -64° | 0.27
3: O1-S2-N4-C5 -54°; S2-N4-C5-C6 -129°; O1-S2-C11-C12 -179°; S2-C11-C12-O13 -68°; C11-C12-O13-H23 -61° | 1.40
4: O1-S2-N4-C5 -29°; S2-N4-C5-C6 -90°; O1-S2-C11-C12 177°; S2-C11-C12-O13 -77°; C11-C12-O13-H23 62° | 2.31
5: O1-S2-N4-C5 -162°; S2-N4-C5-C6 -104°; O1-S2-C11-C12 -42°; S2-C11-C12-O13 72°; C11-C12-O13-H23 -55°; hydrogen bond O13-H···O1 2.11 Å | 2.47

C#CC[C@H]1C=C(C(C)C)C1

1: C2-C3-C4-C5 -171°; C5-C6-C7-C8 124° | 0.00
2: C2-C3-C4-C5 70°; C5-C6-C7-C8 0° | 0.10
3: C2-C3-C4-C5 -170°; C5-C6-C7-C8 119° | 0.40
4: C2-C3-C4-C5 71°; C5-C6-C7-C8 -118° | 0.52
5: C2-C3-C4-C5 -51°; C5-C6-C7-C8 -120° | 0.72

CC(=O)N[C@H](c1ccccc1)P(C)C

1: C1-C2-N4-C5 178°; C2-N4-C5-C6 -131°; N4-C5-C6-C7 115°; N4-C5-P12-C13 -71° | 0.00
2: C1-C2-N4-C5 175°; C2-N4-C5-C6 -93°; N4-C5-C6-C7 -62°; N4-C5-P12-C13 -178° | 0.25
3: C1-C2-N4-C5 -178°; C2-N4-C5-C6 -130°; N4-C5-C6-C7 171°; N4-C5-P12-C13 54° | 1.05
4: C1-C2-N4-C5 -174°; C2-N4-C5-C6 -76°; N4-C5-C6-C7 -36°; N4-C5-P12-C13 88° | 1.69
5: C1-C2-N4-C5 -11°; C2-N4-C5-C6 -74°; N4-C5-C6-C7 -18°; N4-C5-P12-C13 56° | 2.63